## Calculated acidities (isolated molecules, 298.15 K, ±3 kJ/mol)

### CC(=O)Oc1cc2ccc(C#N)cc2o1

ion formed: atom; deprotonation enthalpy (kJ/mol)
[CH2-]C(=O)Oc1cc2ccc(C#N)cc2o1: C; 1442.9

### CC(=O)Oc1cc2ccc(C(=O)O)cc2o1

CC(=O)Oc1cc2ccc(C(=O)[O-])cc2o1: O; 1418.7
[CH2-]C(=O)Oc1cc2ccc(C(=O)O)cc2o1: C; 1454.9

### CC(=O)Oc1cc2ccc(C(C)(C)C)cc2o1

[CH2-]C(=O)Oc1cc2ccc(C(C)(C)C)cc2o1: C; 1482.8

### CC(=O)Oc1cc2ccc(C(C)=O)cc2o1

[CH2-]C(=O)Oc1cc2ccc(C(C)=O)cc2o1: C; 1455.9
[CH2-]C(=O)c1ccc2cc(OC(C)=O)oc2c1: C; 1512.9